## Binding of pairs of molecules, calculated (gas phase, best geometry found, against the relaxed molecules far apart, machine-learned potential, ±0.4 kJ/mol)

pair: binding energy (kJ/mol), closest contact
- Cl/C=C/C1CC1 with Cl (hydrogen chloride): 15.2, Cl···H 2.47 Å
- CSCBr with c1ccoc1 (furan): 16.3, H···O 2.66 Å
- FC1CCCC1 with CC(N)=O (acetamide): 27.3, F···H 1.98 Å